## Reaction enthalpies from bond strengths, calculated (isolated molecules, 298.15 K, bond dissociation enthalpies in kJ/mol, ±2 kJ/mol)

CCC(NC(=O)c1ccccc1)[N+](=O)[O-] + hydrogen ([H][H]) → ethane (CC) + O=C(NC[N+](=O)[O-])c1ccccc1: ΔH -24 kJ/mol
  broken: C-C in CCC(NC(=O)c1ccccc1)[N+](=O)[O-] 330, H-H in hydrogen ([H][H]) 435
  formed: C-H in ethane (CC) 423, C-H in O=C(NC[N+](=O)[O-])c1ccccc1 366

C=CN1CCOC(C(C)(C)C)C1 + ammonia (N) → C=CN + CC(C)(C)C1CNCCO1: ΔH 30 kJ/mol
  broken: C-N in C=CN1CCOC(C(C)(C)C)C1 403, N-H in ammonia (N) 449
  formed: C-N in C=CN 427, N-H in CC(C)(C)C1CNCCO1 395

CC(C)C(C)CCN + hydrogen sulfide (S) → CC(S)CCN + propane (CCC): ΔH 8 kJ/mol
  broken: C-C in CC(C)C(C)CCN 351, S-H in hydrogen sulfide (S) 380
  formed: C-S in CC(S)CCN 311, C-H in propane (CCC) 412

O=C(O)CCO + hydrogen fluoride (F) → O=C(O)F + ethanol (CCO): ΔH 34 kJ/mol
  broken: C-C in O=C(O)CCO 399, F-H in hydrogen fluoride (F) 570
  formed: C-F in O=C(O)F 509, C-H in ethanol (CCO) 426

CN(CC(F)(F)F)C(=O)CF + water (O) → OCC(F)(F)F + CNC(=O)CF: ΔH 12 kJ/mol
  broken: C-N in CN(CC(F)(F)F)C(=O)CF 379, O-H in water (O) 496
  formed: C-O in OCC(F)(F)F 398, N-H in CNC(=O)CF 465